Calculated positions (pm) and forces (nN, ±0.014), distorted molecules. Atoms in the order of the SMILES, hydrogens last

C=C[C@H](S/C=C\[C@@H]1CO1)c1cccs1

Energy above the relaxed shape: 340 zJ

| atom | x (pm) | y (pm) | z (pm) | Fx (nN) | Fy (nN) | Fz (nN) |
| --- | --- | --- | --- | --- | --- | --- |
| C1 | 326.5 | 195.0 | 62.5 | 0.912 | -2.537 | 4.779 |
| C2 | 250.8 | 88.4 | 106.0 | -0.906 | 6.465 | -11.656 |
| C3 | 133.4 | 36.9 | 17.8 | 4.816 | -0.894 | -2.403 |
| S4 | -18.8 | 91.7 | 91.7 | -0.732 | -0.953 | -0.181 |
| C5 | -129.3 | -1.0 | -8.5 | -3.421 | 0.796 | -0.614 |
| C6 | -254.3 | 45.3 | -43.9 | 3.407 | -1.319 | 0.812 |
| C7 | -301.3 | 179.1 | -9.0 | -5.686 | -2.103 | -2.307 |
| C8 | -446.7 | 200.9 | 23.1 | 1.135 | -0.275 | -0.715 |
| O9 | -400.3 | 232.5 | -106.5 | 1.081 | -0.133 | 0.445 |
| C10 | 153.9 | -117.9 | -3.6 | -4.092 | 11.929 | 15.282 |
| C11 | 174.8 | -181.5 | -104.7 | 2.263 | -5.715 | -18.525 |
| C12 | 182.6 | -320.6 | -92.6 | 0.028 | -4.181 | -1.407 |
| C13 | 164.1 | -361.1 | 32.3 | -0.729 | 0.667 | 6.045 |
| S14 | 139.8 | -216.0 | 137.6 | 0.256 | -2.356 | -0.808 |
| H15 | 405.6 | 236.9 | 134.5 | -2.086 | -0.994 | -2.061 |
| H16 | 321.0 | 237.1 | -34.1 | -0.243 | 0.471 | -1.461 |
| H17 | 255.3 | 65.4 | 199.0 | 0.523 | -3.272 | 9.378 |
| H18 | 149.1 | 86.3 | -85.2 | -0.708 | -1.244 | 2.300 |
| H19 | -106.8 | -104.3 | -34.8 | 0.618 | 0.455 | 0.239 |
| H20 | -316.0 | -22.8 | -102.6 | -0.190 | 0.625 | 0.415 |
| H21 | -232.0 | 249.5 | 18.6 | 2.366 | 2.424 | 1.305 |
| H22 | -516.3 | 118.5 | 25.8 | 0.259 | -0.569 | 0.188 |
| H23 | -478.0 | 284.9 | 81.6 | 0.165 | 0.694 | 0.577 |
| H24 | 173.3 | -139.2 | -209.5 | 0.390 | -0.266 | 2.216 |
| H25 | 189.9 | -399.1 | -168.8 | 0.309 | 1.386 | -0.205 |
| H26 | 159.2 | -456.3 | 88.4 | 0.264 | 0.903 | -1.632 |

C=C[C@H]1CC[C@H](SC)C1=O

Energy above the relaxed shape: 62 zJ

| atom | x (pm) | y (pm) | z (pm) | Fx (nN) | Fy (nN) | Fz (nN) |
| --- | --- | --- | --- | --- | --- | --- |
| C1 | -122.9 | 282.0 | -94.2 | 0.256 | -2.009 | -2.390 |
| C2 | -50.4 | 180.1 | -144.9 | -1.828 | 2.676 | 1.494 |
| C3 | 44.7 | 99.8 | -67.1 | 2.980 | -2.733 | -0.822 |
| C4 | 59.1 | 122.9 | 80.4 | 0.420 | 3.054 | 1.353 |
| C5 | -43.0 | 35.1 | 149.0 | -1.415 | -1.466 | -0.393 |
| C6 | -35.4 | -96.7 | 65.9 | 1.686 | 1.852 | 0.307 |
| S7 | 107.9 | -193.1 | 118.9 | 0.372 | -0.331 | 0.436 |
| C8 | 93.3 | -336.8 | 11.0 | 3.881 | 0.046 | -0.831 |
| C9 | -0.9 | -47.2 | -71.8 | -1.251 | -1.084 | -4.424 |
| O10 | -14.5 | -109.1 | -178.7 | 0.432 | 1.322 | 3.417 |
| H11 | -196.2 | 332.6 | -154.9 | 0.096 | 0.211 | -0.128 |
| H12 | -117.7 | 307.1 | 7.2 | 0.159 | 0.778 | 2.048 |
| H13 | -64.1 | 154.3 | -246.9 | 0.081 | -0.553 | -1.192 |
| H14 | 143.2 | 99.4 | -120.4 | -1.029 | 0.265 | 0.668 |
| H15 | 44.7 | 230.1 | 104.2 | 0.131 | -0.859 | 0.115 |
| H16 | 158.4 | 97.5 | 117.8 | 0.060 | -0.116 | -0.498 |
| H17 | -145.6 | 76.7 | 132.2 | 1.252 | -0.520 | 0.811 |
| H18 | -20.5 | 16.1 | 255.5 | -0.604 | 0.430 | -0.794 |
| H19 | -121.1 | -157.6 | 67.7 | -1.803 | -1.115 | 0.034 |
| H20 | 1.8 | -387.0 | 25.4 | -1.600 | -1.039 | 0.482 |
| H21 | 101.8 | -305.4 | -94.8 | -0.001 | -0.358 | 0.944 |
| H22 | 182.4 | -404.5 | 37.7 | -2.273 | 1.550 | -0.640 |

Cc1ccc(C/C(=N/O)P(C)C)cc1

Energy above the relaxed shape: 406 zJ

| atom | x (pm) | y (pm) | z (pm) | Fx (nN) | Fy (nN) | Fz (nN) |
| --- | --- | --- | --- | --- | --- | --- |
| C1 | -379.3 | 8.6 | -200.2 | -1.414 | -6.502 | 8.990 |
| C2 | -233.6 | 1.9 | -163.3 | -1.914 | 4.699 | 2.150 |
| C3 | -177.1 | 110.8 | -83.2 | -7.944 | -4.334 | -4.553 |
| C4 | -50.2 | 111.4 | -63.7 | 9.985 | 5.093 | 5.406 |
| C5 | 44.2 | 17.9 | -106.5 | -2.468 | -0.757 | -1.915 |
| C6 | 190.6 | 25.1 | -78.8 | -0.492 | 1.698 | 1.434 |
| C7 | 221.8 | 58.4 | 65.4 | 1.281 | 1.100 | 1.647 |
| N8 | 258.7 | 183.1 | 85.7 | -1.235 | -2.912 | -1.033 |
| O9 | 276.9 | 209.0 | 221.1 | -3.261 | -7.772 | 0.488 |
| P10 | 218.4 | -69.9 | 208.8 | -4.669 | 2.000 | -2.197 |
| C11 | 56.4 | 3.1 | 288.2 | 8.913 | -3.032 | 7.425 |
| C12 | 122.2 | -209.3 | 115.2 | 9.936 | -1.418 | 7.684 |
| C13 | -13.2 | -79.0 | -186.5 | 2.038 | -3.086 | 1.010 |
| C14 | -150.9 | -95.3 | -203.4 | 0.720 | -1.446 | -3.188 |
| H15 | -418.3 | -100.0 | -212.8 | 0.913 | 2.567 | 0.343 |
| H16 | -405.1 | 53.8 | -284.4 | -1.138 | 3.899 | -5.728 |
| H17 | -441.2 | 49.4 | -109.2 | 1.725 | -0.820 | -2.937 |
| H18 | -244.7 | 185.2 | -51.8 | -0.686 | 1.402 | 0.814 |
| H19 | -5.7 | 196.9 | -1.2 | -1.135 | -1.841 | -1.360 |
| H20 | 235.7 | 107.1 | -132.8 | 0.204 | 0.173 | -0.857 |
| H21 | 232.7 | -67.5 | -108.7 | 1.074 | -1.291 | -0.379 |
| H22 | 314.8 | 288.6 | 222.2 | 3.575 | 7.689 | 0.006 |
| H23 | -20.3 | 12.4 | 229.3 | -6.641 | 0.332 | -5.576 |
| H24 | 75.8 | 94.2 | 341.7 | 0.521 | 1.002 | -0.250 |
| H25 | 40.9 | -68.6 | 373.4 | -0.649 | 0.563 | -1.487 |
| H26 | 110.9 | -284.0 | 196.3 | -0.548 | 0.442 | -1.070 |
| H27 | 42.1 | -184.4 | 68.2 | -8.092 | 2.608 | -4.307 |
| H28 | 199.5 | -244.6 | 51.6 | 0.614 | -1.166 | -1.450 |
| H29 | 49.1 | -161.9 | -220.6 | 0.074 | 0.424 | -0.260 |
| H30 | -190.3 | -174.4 | -270.8 | 0.717 | 0.685 | 1.153 |

C=C[C@H](COC)S/C=C/C(=C)C

Energy above the relaxed shape: 61 zJ

| atom | x (pm) | y (pm) | z (pm) | Fx (nN) | Fy (nN) | Fz (nN) |
| --- | --- | --- | --- | --- | --- | --- |
| C1 | 126.7 | 203.3 | -131.5 | 1.142 | -0.222 | 0.421 |
| C2 | 96.7 | 183.9 | -2.2 | 1.585 | 0.742 | -1.287 |
| C3 | -35.6 | 139.5 | 42.3 | -1.014 | 0.161 | 2.421 |
| C4 | -98.3 | 235.5 | 149.2 | 1.575 | -1.050 | -1.068 |
| O5 | -14.7 | 239.8 | 262.5 | 0.997 | -0.968 | -1.035 |
| C6 | -61.2 | 325.1 | 362.3 | -3.598 | -1.863 | -0.392 |
| S7 | -26.0 | -27.8 | 120.1 | 0.000 | 0.210 | -0.254 |
| C8 | 6.2 | -122.9 | -24.0 | 0.201 | 1.961 | 0.392 |
| C9 | -35.6 | -247.5 | -39.0 | -0.347 | -2.406 | -0.604 |
| C10 | 1.6 | -332.0 | -157.1 | -2.199 | 0.657 | 4.153 |
| C11 | -44.7 | -456.9 | -160.2 | -0.041 | -1.564 | -0.260 |
| C12 | 85.0 | -271.5 | -257.8 | 1.253 | -1.209 | -5.664 |
| H13 | 227.3 | 231.9 | -164.8 | -0.847 | -0.061 | 0.475 |
| H14 | 55.3 | 183.4 | -209.0 | -0.523 | 0.016 | -0.382 |
| H15 | 173.8 | 201.6 | 72.0 | -0.352 | -0.137 | 0.191 |
| H16 | -103.0 | 131.5 | -42.0 | -0.416 | 0.097 | -0.193 |
| H17 | -195.8 | 197.8 | 176.7 | -0.786 | 0.034 | 0.097 |
| H18 | -104.4 | 334.0 | 102.7 | -0.351 | 0.290 | 0.064 |
| H19 | -69.8 | 424.3 | 323.4 | -0.275 | 1.348 | -0.024 |
| H20 | 5.2 | 320.4 | 444.1 | 1.243 | 0.026 | 1.252 |
| H21 | -163.1 | 286.6 | 396.6 | 1.650 | 1.196 | -0.375 |
| H22 | 65.6 | -70.4 | -98.6 | -0.010 | -0.342 | 0.080 |
| H23 | -97.8 | -294.7 | 39.2 | 0.601 | 0.428 | -0.827 |
| H24 | -104.2 | -501.3 | -79.9 | 0.284 | 0.646 | -0.421 |
| H25 | -19.1 | -523.6 | -242.1 | -0.082 | 0.195 | 0.073 |
| H26 | 103.7 | -348.3 | -342.2 | -0.458 | 1.813 | 1.937 |
| H27 | 183.7 | -244.6 | -222.8 | 0.140 | 0.534 | 0.399 |
| H28 | 36.2 | -185.4 | -308.5 | 0.629 | -0.535 | 0.831 |